Bond strengths, computed (gas phase, 298.15 K, from a machine-learned potential, ±2 kJ/mol)

OCCc1ccc(C(F)(F)F)cc1

bond  radicals formed                                     bond dissociation enthalpy (kJ/mol)
C-F   OCCc1ccc([C](F)F)cc1 + [F] (fluorine atom)          499
C-H   OCCc1c[c]c(C(F)(F)F)cc1 + [H] (hydrogen atom)       477
C-H   OCCc1[c]cc(C(F)(F)F)cc1 + [H] (hydrogen atom)       473
C-C   OCCc1cc[c]cc1 + F[C](F)F                            463
O-H   [O]CCc1ccc(C(F)(F)F)cc1 + [H] (hydrogen atom)       443
C-C   [CH2]CO + FC(F)(F)c1cc[c]cc1                        437
C-H   O[CH]Cc1ccc(C(F)(F)F)cc1 + [H] (hydrogen atom)      400
C-O   [OH] (hydroxyl radical) + [CH2]Cc1ccc(C(F)(F)F)cc1  399
C-H   OC[CH]c1ccc(C(F)(F)F)cc1 + [H] (hydrogen atom)      376
C-C   [CH2]O + [CH2]c1ccc(C(F)(F)F)cc1                    315

CC(C)(CC#N)Cc1ccccc1

bond  radicals formed                                 bond dissociation enthalpy (kJ/mol)
C-C   [CH2]C(C)(C)Cc1ccccc1 + [C]#N                   517
C-H   CC(C)(CC#N)Cc1cc[c]cc1 + [H] (hydrogen atom)    473
C-H   CC(C)(CC#N)Cc1c[c]ccc1 + [H] (hydrogen atom)    471
C-H   CC(C)(CC#N)Cc1[c]cccc1 + [H] (hydrogen atom)    469
C-C   [CH2]C(C)(C)CC#N + [c]1ccccc1 (phenyl radical)  438
C-H   [CH2]C(C)(CC#N)Cc1ccccc1 + [H] (hydrogen atom)  429
C-H   CC(C)([CH]C#N)Cc1ccccc1 + [H] (hydrogen atom)   394
C-H   CC(C)([CH]c1ccccc1)CC#N + [H] (hydrogen atom)   389
C-C   [CH3] (methyl radical) + C[C](CC#N)Cc1ccccc1    372
C-C   C[C](C)Cc1ccccc1 + [CH2]C#N                     346
C-C   C[C](C)CC#N + [CH2]c1ccccc1 (benzyl radical)    324

Fc1ccnnc1

bond  radicals formed                    bond dissociation enthalpy (kJ/mol)
C-F   [F] (fluorine atom) + [c]1ccnnc1   518
C-H   Fc1[c]cnnc1 + [H] (hydrogen atom)  477
C-H   Fc1[c]nncc1 + [H] (hydrogen atom)  458
C-H   Fc1c[c]nnc1 + [H] (hydrogen atom)  457

CCC1CCC(O)(Cl)C1

bond  radicals formed                               bond dissociation enthalpy (kJ/mol)
O-H   CCC1CCC([O])(Cl)C1 + [H] (hydrogen atom)      436
C-H   [CH2]CC1CCC(O)(Cl)C1 + [H] (hydrogen atom)    425
C-H   C[CH]C1CCC(O)(Cl)C1 + [H] (hydrogen atom)     414
C-H   CCC1[CH]CC(O)(Cl)C1 + [H] (hydrogen atom)     407
C-H   CCC1[CH]C(O)(Cl)CC1 + [H] (hydrogen atom)     405
C-H   CCC1C[CH]C(O)(Cl)C1 + [H] (hydrogen atom)     404
C-H   CC[C]1CCC(O)(Cl)C1 + [H] (hydrogen atom)      399
C-O   CCC1CC[C](Cl)C1 + [OH] (hydroxyl radical)     399
C-C   [CH3] (methyl radical) + [CH2]C1CCC(O)(Cl)C1  376
C-C   [CH2]C (ethyl radical) + OC1(Cl)C[CH]CC1      359
C-Cl  CCC1CC[C](O)C1 + [Cl] (chlorine atom)         352

O=C(O)CC(=O)Nc1cccc(Cl)c1

bond  radicals formed                                     bond dissociation enthalpy (kJ/mol)
C-H   O=C(O)CC(=O)Nc1cc[c]c(Cl)c1 + [H] (hydrogen atom)   482
C-H   O=C(O)CC(=O)Nc1[c]c(Cl)ccc1 + [H] (hydrogen atom)   480
C-H   O=C(O)CC(=O)Nc1[c]ccc(Cl)c1 + [H] (hydrogen atom)   477
C-N   [NH]C(=O)CC(=O)O + Clc1c[c]ccc1                     472
C-H   O=C(O)CC(=O)Nc1c[c]cc(Cl)c1 + [H] (hydrogen atom)   472
O-H   [O]C(=O)CC(=O)Nc1cccc(Cl)c1 + [H] (hydrogen atom)   470
C-O   O=[C]CC(=O)Nc1cccc(Cl)c1 + [OH] (hydroxyl radical)  463
N-H   O=C(O)CC(=O)[N]c1cccc(Cl)c1 + [H] (hydrogen atom)   417
C-Cl  O=C(O)CC(=O)Nc1c[c]ccc1 + [Cl] (chlorine atom)      405
C-H   O=C(O)[CH]C(=O)Nc1cccc(Cl)c1 + [H] (hydrogen atom)  387
C-C   O=[C]O + [CH2]C(=O)Nc1cccc(Cl)c1                    374
C-N   O=[C]CC(=O)O + [NH]c1cccc(Cl)c1                     367
C-C   [CH2]C(=O)O + O=[C]Nc1cccc(Cl)c1                    354

CON1CC(C(C)C)CC1=O

bond  radicals formed                                 bond dissociation enthalpy (kJ/mol)
C-H   [CH2]C(C)C1CC(=O)N(OC)C1 + [H] (hydrogen atom)  427
C-H   [CH2]ON1CC(C(C)C)CC1=O + [H] (hydrogen atom)    413
C-H   CON1CC([C](C)C)CC1=O + [H] (hydrogen atom)      410
C-H   CON1C[C](C(C)C)CC1=O + [H] (hydrogen atom)      409
C-H   CON1CC(C(C)C)[CH]C1=O + [H] (hydrogen atom)     400
C-H   CON1[CH]C(C(C)C)CC1=O + [H] (hydrogen atom)     394
C-C   C[CH]C1CC(=O)N(OC)C1 + [CH3] (methyl radical)   372
C-C   CON1C[CH]CC1=O + C[CH]C (isopropyl radical)     366
N-O   C[O] (methoxy radical) + CC(C)C1C[N]C(=O)C1     252
C-O   [CH3] (methyl radical) + CC(C)C1CC(=O)N([O])C1  239

C=CC(SC=COc1ccccc1)P(C)C

bond  radicals formed                                     bond dissociation enthalpy (kJ/mol)
C-H   C=CC(SC=COc1cc[c]cc1)P(C)C + [H] (hydrogen atom)    475
C-H   C=CC(SC=COc1[c]cccc1)P(C)C + [H] (hydrogen atom)    474
C-H   C=CC(SC=COc1c[c]ccc1)P(C)C + [H] (hydrogen atom)    472
C-H   [CH]=CC(SC=COc1ccccc1)P(C)C + [H] (hydrogen atom)   468
C-H   C=CC(SC=[C]Oc1ccccc1)P(C)C + [H] (hydrogen atom)    453
C-H   C=[C]C(SC=COc1ccccc1)P(C)C + [H] (hydrogen atom)    451
C-H   C=CC(S[C]=COc1ccccc1)P(C)C + [H] (hydrogen atom)    439
C-H   [CH2]P(C)C(C=C)SC=COc1ccccc1 + [H] (hydrogen atom)  411
C-C   [CH]=C (vinyl radical) + CP(C)[CH]SC=COc1ccccc1     384
C-S   C=CC([S])P(C)C + [CH]=COc1ccccc1                    369
C-H   C=C[C](SC=COc1ccccc1)P(C)C + [H] (hydrogen atom)    348
C-O   [CH]=CSC(C=C)P(C)C + [O]c1ccccc1 (phenoxy radical)  335
C-P   C=CC([P]C)SC=COc1ccccc1 + [CH3] (methyl radical)    312
C-O   C=CC(SC=C[O])P(C)C + [c]1ccccc1 (phenyl radical)    294
C-P   C=C[CH]SC=COc1ccccc1 + C[P]C                        236
C-S   C=C[CH]P(C)C + [S]C=COc1ccccc1                      202